Geometry (calculated, gas phase, Å, at the energy minimum)

CC(=O)[C@@H](O)/C=C\C(=O)N(C)C, C8H13NO3

Rotational constants (GHz): 1.955, 0.468, 0.421

25
CC(=O)[C@@H](O)/C=C\C(=O)N(C)C C8H13NO3
O 1.3683 -3.1157 2.5037
O 0.6221 -0.7379 3.1818
C 0.9874 -2.4608 1.5557
H 0.0834 -2.6384 -0.3699
O -1.0148 -0.5927 -0.7101
H 1.5900 1.3577 -0.4879
H -3.0531 1.7345 -1.3999
H 0.2792 2.9834 -0.3544
C -0.4343 0.4902 -0.6985
C 0.9760 -2.9765 0.1521
C 0.4906 -1.0351 1.8159
H -2.1873 2.0918 -2.9054
C -0.5025 2.9445 -1.1036
H -0.1335 3.3804 -2.0332
H -0.5567 -1.0083 1.5055
H 1.0597 -4.0587 0.1617
H 0.9617 -1.5511 3.5854
C 1.2884 -0.0407 1.0234
H -1.3359 3.5521 -0.7475
H 1.8317 -2.5550 -0.3782
H -2.3330 0.4127 -2.3297
H 2.2783 0.1415 1.4265
N -0.9550 1.5846 -1.3135
C 0.8973 0.6515 -0.0515
C -2.2078 1.4462 -2.0282

CCC[C@@H](N)F, C4H10FN

Rotational constants (GHz): 7.533, 1.777, 1.546

16
CCC[C@@H](N)F C4H10FN
H -2.1798 -1.1803 2.1036
C 0.5174 0.6308 -1.2807
H 1.9296 1.4100 -2.4923
C -1.0466 -0.3402 0.4555
H 1.0681 -0.7137 0.2648
C -1.1626 -0.8635 1.8792
H -1.7330 0.4981 0.3141
H -0.8825 -0.0973 2.6027
N 1.8306 1.0852 -1.5419
F 0.1468 -0.4162 -2.1591
H -0.1883 1.4341 -1.4917
H -0.5048 -1.7194 2.0318
H 2.5107 0.3571 -1.3740
C 0.3675 0.1156 0.1303
H 0.6737 0.9122 0.8100
H -1.3467 -1.1125 -0.2522

C[C@@H](CCCO)OC(=O)CC1CCC1, C11H20O3

Rotational constants (GHz): 1.571, 0.242, 0.223

34
C[C@@H](CCCO)OC(=O)CC1CCC1 C11H20O3
C 1.4799 -1.0593 0.5928
O 2.5693 -0.9686 4.7402
C -1.9777 0.1190 -3.3786
H -3.0555 -0.4004 -1.4804
H -2.6232 -0.5998 -3.8796
C -2.3532 1.5746 -3.7390
H 3.0755 -0.3480 -0.6562
H 0.9027 -1.9724 0.7395
H -3.1760 2.5286 -1.8531
H 2.5712 0.3697 1.7408
H -1.7149 1.1845 -0.0613
H -1.4972 2.2444 -3.6776
H 0.8396 0.1322 5.0633
H -0.9429 -0.1917 -3.5088
C 2.5205 -1.2701 -0.4852
H 2.0500 -1.5818 -1.4149
H 3.2220 -2.0444 -0.1771
H 2.9550 -0.6812 5.5681
O -0.6286 -1.5457 -0.9955
C -1.3263 0.7630 -0.9915
H 2.1208 0.9793 4.1794
C 1.6280 0.0112 4.3159
H -0.6872 1.5345 -1.4282
C -0.4515 -0.4104 -0.6309
C 1.0297 -0.4495 3.0067
H 0.2637 0.2667 2.7047
C 2.0692 -0.5882 1.9046
H -4.2601 1.3888 -2.6689
C -2.4527 0.3858 -1.9303
H -2.8565 1.7426 -4.6878
C -3.2183 1.6239 -2.4588
O 0.5582 -0.0247 0.1672
H 2.8324 -1.3030 2.2131
H 0.5341 -1.4098 3.1676

C=C(CO/C=C/CCl)OC(C)=O, C8H11ClO3

Rotational constants (GHz): 1.737, 0.329, 0.315

23
C=C(CO/C=C/CCl)OC(C)=O C8H11ClO3
C 0.6528 -0.0200 -1.2473
H -2.9832 2.2432 0.8857
H -1.9352 0.6173 -0.7518
H 2.5569 -0.0852 2.1807
H -3.1127 0.9441 2.0849
C 0.5130 0.7391 -2.3259
H 0.4392 -2.1428 -1.2013
C 3.2292 -0.0507 1.3251
H -1.0561 -1.2511 -1.5660
C -3.1100 1.1740 1.0237
O 2.6850 -1.5692 -0.4636
C -2.0912 0.3852 0.2906
O -0.4608 -1.3987 0.4157
C -0.1473 -1.2618 -0.9615
H 1.1535 1.5909 -2.4920
C -1.4068 -0.5741 0.9196
Cl -4.7745 0.8180 0.4220
H 4.0861 -0.6891 1.5055
H -1.5726 -0.7893 1.9670
H -0.2505 0.5069 -3.0526
C 2.4942 -0.5374 0.1165
H 3.5401 0.9814 1.1862
O 1.5509 0.3694 -0.2614

C=C(CO/C=C\CCl)OC(C)=O, C8H11ClO3

Rotational constants (GHz): 1.094, 0.536, 0.466

23
C=C(CO/C=C\CCl)OC(C)=O C8H11ClO3
O 0.3246 0.5376 1.5520
H 3.7469 1.3038 0.0077
H -1.0255 -2.2129 -2.4085
H 2.3445 0.5643 1.7859
Cl -3.2109 1.4169 -0.4915
C 1.6088 0.0614 1.1632
C 0.4214 -1.1268 -1.3090
H -1.5887 2.0197 1.1083
C 2.9863 1.0089 -0.6977
C -0.7567 -1.1789 -2.2261
H -0.3491 -1.4180 1.7034
H -2.6824 -0.8565 1.4514
O 0.8661 0.1522 -1.1827
C -1.9489 -0.0660 1.3900
H 1.6716 -1.0144 1.3236
C -0.6654 -0.3931 1.5449
H 3.1342 1.2150 -1.7462
C -2.4137 1.3172 1.1260
H -0.5235 -0.6724 -3.1597
H -3.1674 1.6457 1.8347
O 0.9272 -2.0564 -0.7397
C 1.8868 0.4012 -0.2706
H -1.5863 -0.6484 -1.7594

NCO[SiH2]c1ccccc1, C7H11NOSi

Rotational constants (GHz): 2.137, 0.617, 0.564

21
NCO[SiH2]c1ccccc1 C7H11NOSi
H -0.2593 -2.0478 -0.3991
C 0.6924 -0.3795 0.5794
C 0.1123 -0.1173 2.9246
O 0.5796 0.4735 -2.1795
H -1.7671 0.4523 -3.3141
H 0.2152 0.4222 3.8557
H 1.4476 1.1747 1.8601
N -1.3557 1.3700 -3.2180
C -0.7177 -1.2294 2.8526
Si 1.6090 0.1882 -0.9360
H -1.4947 -2.7869 1.5944
C -0.4972 1.4132 -2.0828
C -0.1496 -1.4993 0.5287
C -0.8494 -1.9215 1.6520
H 2.3524 1.4126 -0.5590
C 0.8078 0.3035 1.7948
H -0.0780 2.4167 -1.9953
H -0.8355 1.5627 -4.0624
H 2.5317 -0.8436 -1.4349
H -1.0836 1.1934 -1.1892
H -1.2603 -1.5575 3.7280